## Electron affinities of radicals, computed (gas phase, 298.15 K, ±0.6 kcal/mol)

| radical | anion | electron affinity (kcal/mol) |
| --- | --- | --- |
| CCc1cccc2c1[N]C(N(C)C)=C2 | CCc1cccc2cc(N(C)C)[n-]c12 | 49.3 |